## Calculated proton affinities (gas phase, 298.15 K, from a machine-learned potential, ±0.5 kcal/mol)

### O=[N+]([O-])c1cc(S)on1

ion formed: atom, proton affinity (kcal/mol)
O=[N+]([O-])c1cc(S)o[nH+]1: N, 191.2
O=[N+]([O-])c1cc([SH2+])on1: S, 160.5

### O=[N+]([O-])c1ccc(-c2ccon2)cc1

O=[N+]([O-])c1ccc(-c2cco[nH+]2)cc1: N, 202.3

### OB(O)c1ccno1

OB(O)c1cc[nH+]o1: N, 205.6
OB([OH2+])c1ccno1: O, 175.7

### OCCc1cc(-c2ccc(C(F)(F)F)cc2)on1

OCCc1cc(-c2ccc(C(F)(F)F)cc2)o[nH+]1: N, 217.3